Enthalpies of homolysis of CCc1cc(S)c(C(C)(C)C)o1 (calculated, gas phase, 298.15 K, from a machine-learned potential, ±2 kJ/mol):

bond	radicals formed	enthalpy of homolysis (kJ/mol)
C-C	[CH3] + [CH2]c1cc(S)c(C(C)(C)C)o1	311.9
C-C	[CH2]C + CC(C)(C)c1o[c]cc1S	465.9
C-S	CCc1c[c]c(C(C)(C)C)o1 + [SH]	385.1
C-C	CCc1cc(S)[c]o1 + C[C](C)C	454.8
C-C	CCc1cc(S)c([C](C)C)o1 + [CH3]	303.3
C-H	[CH2]Cc1cc(S)c(C(C)(C)C)o1 + [H]	427.3
C-H	C[CH]c1cc(S)c(C(C)(C)C)o1 + [H]	354.6
C-H	CCc1[c]c(S)c(C(C)(C)C)o1 + [H]	502.9
S-H	CCc1cc([S])c(C(C)(C)C)o1 + [H]	314.4
C-H	[CH2]C(C)(C)c1oc(CC)cc1S + [H]	426.8